Isomers of C9H12O, computed (isolated molecules, 298.15 K, ±0.009 eV)

isomer	ΔH relative to the lowest isomer listed (eV)
O=C/C=C\C=C/C1CCC1	0.190
O=C/C=C\C=C\C1CCC1	0.115
O=C/C=C/C=C\C1CCC1	0.064
O=C/C=C/C=C/C1CCC1	0.000